# Calculated tautomeric equilibria (gas phase, 298.15 K, ±1.4 kJ/mol)

tautomer A	tautomer B	ΔH (A to B) (kJ/mol)	ΔG (A to B) (kJ/mol)
CC(C=CO)OO	CC(CC=O)OO	-33.2	-31.6